Computed electron affinities of radicals (isolated molecules, 298.15 K, ±0.5 kcal/mol)

radical	anion	electron affinity (kcal/mol)
[CH2]C(=O)NN1CC1CO	[CH2-]C(=O)NN1CC1CO	50.2
CC(=O)[N]N1CC1CO	CC(=O)[N-]N1CC1CO	60.8
CC(=O)NN1CC1C[O]	CC(=O)NN1CC1C[O-]	67.6